Calculated reaction energies (gas phase, 298.15 K, from a machine-learned potential, ±4 kJ/mol):

| reaction | heat of reaction (kJ/mol) |
| --- | --- |
| COC(=O)c1ccc2c(C(C)(C)C)c[nH]c2c1 + ClCl → CC(C)(C)c1c[nH]c2cc(C(=O)OCCl)ccc12 + Cl | -119.3 |
| COC(=O)c1ccc2c(C(C)(C)C)c[nH]c2c1 + C → CC(C)C + COC(=O)c1ccc2c(C)c[nH]c2c1 | 16.6 |
| COC(=O)c1ccc2c(C(C)(C)C)c[nH]c2c1 + ClCl → COC(=O)c1ccc2c(C(C)(C)C)c[nH]c2c1Cl + Cl | -106.9 |
| COC(=O)c1ccc2c(C(C)(C)C)c[nH]c2c1 + O[N+](=O)[O-] → COC(=O)c1ccc2c(C(C)(C)C)c([N+](=O)[O-])[nH]c2c1 + O | -97.8 |
| COC(=O)c1ccc2c(C(C)C)c[nH]c2c1 + ClCl → COC(=O)c1ccc2c(C(C)(C)Cl)c[nH]c2c1 + Cl | -136.8 |
| COC(=O)c1ccc2c(C(C)C)c[nH]c2c1 + O → CC(C)c1c[nH]c2cc(C(=O)O)ccc12 + CO | 19.9 |
| COC(=O)c1ccc2c(C(C)C)c[nH]c2c1 + O[N+](=O)[O-] → COC(=O)c1ccc2c(C(C)C)c[nH]c2c1[N+](=O)[O-] + O | -111.1 |
| COC(=O)c1ccc2c(C(C)C)c[nH]c2c1 + ClCl → COC(=O)c1ccc2c(C(C)CCl)c[nH]c2c1 + Cl | -124.7 |
| COC(=O)c1ccc2c(C(N)=O)c[nH]c2c1 + ClCl → COC(=O)c1ccc2c(C(N)=O)c[nH]c2c1Cl + Cl | -104.9 |
| COC(=O)c1ccc2c(C(N)=O)c[nH]c2c1 + ClCl → COC(=O)c1ccc2c(C(N)=O)c(Cl)[nH]c2c1 + Cl | -114.0 |
| COC(=O)c1ccc2c(C(N)=O)c[nH]c2c1 + O → CO + NC(=O)c1c[nH]c2cc(C(=O)O)ccc12 | 20.5 |
| COC(=O)c1ccc2c(C(N)=O)c[nH]c2c1 + O → COC(=O)c1ccc2c(C(=O)O)c[nH]c2c1 + N | -4.3 |
| COC(=O)c1ccc2c(C3CC3)c[nH]c2c1 + O[N+](=O)[O-] → COC(=O)c1ccc2c(C3CC3)c([N+](=O)[O-])[nH]c2c1 + O | -121.0 |
| COC(=O)c1ccc2c(C3CC3)c[nH]c2c1 + ClCl → COC(=O)c1ccc2c(C3CC3Cl)c[nH]c2c1 + Cl | -119.8 |
| COC(=O)c1ccc2c(C3CC3)c[nH]c2c1 + [H][H] → COC(=O)c1ccc2c(C(C)C)c[nH]c2c1 | -153.8 |
| COC(=O)c1ccc2c(C3CC3)c[nH]c2c1 + C → COC=O + Cc1ccc2c(C3CC3)c[nH]c2c1 | 47.8 |